**Geometry (calculated, gas phase, Å, at the energy minimum)**

24
C10H12O2
C -4.0110 -0.7919 -0.5737
C -0.6658 -0.3489 0.4988
O 1.9247 1.4203 -0.4782
H -5.0596 -0.6283 -0.6011
H -0.9566 -1.0211 -1.5021
C -1.3781 -1.2002 -0.5108
C 1.5043 0.2922 -0.4999
H 1.1997 -1.4549 0.6597
C 1.0848 0.3037 1.9903
H 1.4950 1.0149 -3.0337
C 0.8454 -0.4228 0.6598
H 1.1085 -0.4376 2.7881
C 2.0923 0.1504 -2.7561
C -1.1844 0.5607 1.3253
H -1.1801 -2.2533 -0.2927
H -2.2352 0.8114 1.3577
H 2.0714 -0.5990 -3.5386
C -2.8213 -0.9808 -0.5489
C -0.1369 1.2202 2.1780
H 2.0258 0.8474 1.9921
H 3.1106 0.4715 -2.5569
O 1.5363 -0.4855 -1.5984
H -0.4362 1.3006 3.2227
H 0.0664 2.2312 1.8185
SMILES: C#CCC1=CCC[C@@H]1C(=O)OC

19
C6H9ClO3
C 0.7851 -1.8149 0.9010
H -1.2613 -1.1409 0.7573
H 1.8244 -2.8522 -0.7623
H -0.1152 2.2444 -1.9648
Cl -2.1283 3.4118 -1.6507
H 0.4921 -2.6905 1.4862
O 0.0907 -2.0319 -1.3937
H -0.3365 -0.4100 2.0689
C 0.0283 0.4636 0.1716
O 2.0451 -1.4188 1.3941
O 1.1772 0.7734 -0.0849
C -0.2851 -0.7417 1.0293
H 2.2441 -0.5792 0.9600
C 0.9106 -2.2762 -0.5418
C -0.7005 2.5004 -1.0887
H -1.7267 0.6078 -0.9849
H -1.7858 1.5237 0.5026
C -1.1390 1.2641 -0.3386
H -0.1193 3.1670 -0.4606
SMILES: O=C[C@@H](O)CC(=O)CCCl

33
C12H18OS2
C -1.3173 1.5846 1.8046
C 0.3960 -1.9659 -1.2454
C -0.8733 2.9871 3.7381
S 0.5121 -1.9719 0.4770
H 0.6120 -5.1702 -3.4337
C -0.3789 0.6322 2.5438
H 0.1317 2.1538 -1.4910
H 1.4450 1.3947 1.6867
C 0.8190 -0.2614 0.5089
O 0.1516 -3.1481 -1.8429
S -0.1272 1.3857 4.1932
H -0.2058 -4.4990 -4.8504
C 0.8268 0.2626 -0.7517
H 1.3457 2.2859 -0.2231
C -0.9307 2.9991 2.2172
H 1.8179 1.8099 -1.8518
C 0.5866 -0.7225 -1.7687
C 0.9648 0.4265 1.8298
C -0.1721 -4.4917 -3.7623
H -1.6421 3.7405 1.8534
H -0.6898 -2.4024 -3.5690
H -1.8720 3.0502 4.1676
H 1.0532 -2.7148 -3.6427
H 0.5678 -0.4964 -2.8233
H -1.1253 -4.8520 -3.3820
H -0.8528 -0.3381 2.6905
H -1.2518 1.4246 0.7278
C 0.0998 -3.0950 -3.2668
H 1.6236 -0.1452 2.4858
H -0.2628 3.7888 4.1461
H -2.3463 1.3892 2.1114
H 0.0512 3.2533 1.8145
C 1.0434 1.7057 -1.0917
SMILES: CCOc1cc(C)c(C[C@@H]2CCCS2)s1